## Proton affinities of Oc1ccncn1 (calculated, gas phase, 298.15 K, machine-learned potential, ±0.4 kcal/mol)

ion formed,atom,proton affinity (kcal/mol)
Oc1cc[nH+]cn1,N,216.6
Oc1ccnc[nH+]1,N,208.6
[OH2+]c1ccncn1,O,165.5